Bond strengths (calculated, gas phase, 298.15 K, machine-learned potential, ±0.5 kcal/mol):

**C=C(C)CC(CN)OC(C)=O**

{"bond": "C-C", "radicals_formed": "C=[C]CC(CN)OC(C)=O + [CH3] (methyl radical)", "bond_dissociation_enthalpy_kcal_per_mol": 99.9}
{"bond": "C-C", "radicals_formed": "C=[C]C + [CH2]C(CN)OC(C)=O", "bond_dissociation_enthalpy_kcal_per_mol": 100.4}
{"bond": "C-C", "radicals_formed": "[CH2]C(=C)C + CC(=O)O[CH]CN", "bond_dissociation_enthalpy_kcal_per_mol": 78.2}
{"bond": "C-C", "radicals_formed": "C=C(C)C[CH]OC(C)=O + [CH2]N", "bond_dissociation_enthalpy_kcal_per_mol": 83.2}
{"bond": "C-N", "radicals_formed": "[CH2]C(CC(=C)C)OC(C)=O + [NH2] (amino radical)", "bond_dissociation_enthalpy_kcal_per_mol": 87.1}
{"bond": "C-O", "radicals_formed": "C=C(C)C[CH]CN + CC([O])=O", "bond_dissociation_enthalpy_kcal_per_mol": 91.2}
{"bond": "C-O", "radicals_formed": "C=C(C)CC([O])CN + C[C]=O (acetyl radical)", "bond_dissociation_enthalpy_kcal_per_mol": 100.8}
{"bond": "C-C", "radicals_formed": "C=C(C)CC(CN)O[C]=O + [CH3] (methyl radical)", "bond_dissociation_enthalpy_kcal_per_mol": 93.8}
{"bond": "C-H", "radicals_formed": "[CH]=C(C)CC(CN)OC(C)=O + [H] (hydrogen atom)", "bond_dissociation_enthalpy_kcal_per_mol": 112.1}
{"bond": "C-H", "radicals_formed": "[CH2]C(=C)CC(CN)OC(C)=O + [H] (hydrogen atom)", "bond_dissociation_enthalpy_kcal_per_mol": 89.0}
{"bond": "C-H", "radicals_formed": "C=C(C)[CH]C(CN)OC(C)=O + [H] (hydrogen atom)", "bond_dissociation_enthalpy_kcal_per_mol": 89.2}
{"bond": "C-H", "radicals_formed": "C=C(C)C[C](CN)OC(C)=O + [H] (hydrogen atom)", "bond_dissociation_enthalpy_kcal_per_mol": 99.8}
{"bond": "C-H", "radicals_formed": "C=C(C)CC([CH]N)OC(C)=O + [H] (hydrogen atom)", "bond_dissociation_enthalpy_kcal_per_mol": 92.5}
{"bond": "N-H", "radicals_formed": "C=C(C)CC(C[NH])OC(C)=O + [H] (hydrogen atom)", "bond_dissociation_enthalpy_kcal_per_mol": 100.7}
{"bond": "C-H", "radicals_formed": "[CH2]C(=O)OC(CN)CC(=C)C + [H] (hydrogen atom)", "bond_dissociation_enthalpy_kcal_per_mol": 98.8}

**N#CCC=Cc1cccc(CO)c1**

{"bond": "C-C", "radicals_formed": "[C]#N + [CH2]C=Cc1cccc(CO)c1", "bond_dissociation_enthalpy_kcal_per_mol": 101.4}
{"bond": "C-C", "radicals_formed": "[CH2]C#N + [CH]=Cc1cccc(CO)c1", "bond_dissociation_enthalpy_kcal_per_mol": 95.1}
{"bond": "C-C", "radicals_formed": "[CH]=CCC#N + OCc1c[c]ccc1", "bond_dissociation_enthalpy_kcal_per_mol": 117.7}
{"bond": "C-C", "radicals_formed": "N#CCC=Cc1c[c]ccc1 + [CH2]O", "bond_dissociation_enthalpy_kcal_per_mol": 99.2}
{"bond": "C-O", "radicals_formed": "[CH2]c1cccc(C=CCC#N)c1 + [OH] (hydroxyl radical)", "bond_dissociation_enthalpy_kcal_per_mol": 81.4}
{"bond": "C-H", "radicals_formed": "N#C[CH]C=Cc1cccc(CO)c1 + [H] (hydrogen atom)", "bond_dissociation_enthalpy_kcal_per_mol": 77.3}
{"bond": "C-H", "radicals_formed": "N#CC[C]=Cc1cccc(CO)c1 + [H] (hydrogen atom)", "bond_dissociation_enthalpy_kcal_per_mol": 110.3}
{"bond": "C-H", "radicals_formed": "N#CCC=[C]c1cccc(CO)c1 + [H] (hydrogen atom)", "bond_dissociation_enthalpy_kcal_per_mol": 104.6}
{"bond": "C-H", "radicals_formed": "N#CCC=Cc1[c]ccc(CO)c1 + [H] (hydrogen atom)", "bond_dissociation_enthalpy_kcal_per_mol": 112.3}
{"bond": "C-H", "radicals_formed": "N#CCC=Cc1c[c]cc(CO)c1 + [H] (hydrogen atom)", "bond_dissociation_enthalpy_kcal_per_mol": 112.7}
{"bond": "C-H", "radicals_formed": "N#CCC=Cc1cc[c]c(CO)c1 + [H] (hydrogen atom)", "bond_dissociation_enthalpy_kcal_per_mol": 113.0}
{"bond": "C-H", "radicals_formed": "N#CCC=Cc1cccc([CH]O)c1 + [H] (hydrogen atom)", "bond_dissociation_enthalpy_kcal_per_mol": 84.1}
{"bond": "O-H", "radicals_formed": "N#CCC=Cc1cccc(C[O])c1 + [H] (hydrogen atom)", "bond_dissociation_enthalpy_kcal_per_mol": 104.8}
{"bond": "C-H", "radicals_formed": "N#CCC=Cc1[c]c(CO)ccc1 + [H] (hydrogen atom)", "bond_dissociation_enthalpy_kcal_per_mol": 112.6}

**NCc1cc2cccc(O)c2[nH]1**

{"bond": "C-N", "radicals_formed": "[NH2] (amino radical) + [CH2]c1cc2cccc(O)c2[nH]1", "bond_dissociation_enthalpy_kcal_per_mol": 72.0}
{"bond": "C-C", "radicals_formed": "[CH2]N + Oc1cccc2c[c][nH]c12", "bond_dissociation_enthalpy_kcal_per_mol": 104.5}
{"bond": "C-O", "radicals_formed": "NCc1cc2ccc[c]c2[nH]1 + [OH] (hydroxyl radical)", "bond_dissociation_enthalpy_kcal_per_mol": 111.8}
{"bond": "N-H", "radicals_formed": "[NH]Cc1cc2cccc(O)c2[nH]1 + [H] (hydrogen atom)", "bond_dissociation_enthalpy_kcal_per_mol": 100.6}
{"bond": "C-H", "radicals_formed": "N[CH]c1cc2cccc(O)c2[nH]1 + [H] (hydrogen atom)", "bond_dissociation_enthalpy_kcal_per_mol": 81.7}
{"bond": "C-H", "radicals_formed": "NCc1[c]c2cccc(O)c2[nH]1 + [H] (hydrogen atom)", "bond_dissociation_enthalpy_kcal_per_mol": 119.8}
{"bond": "C-H", "radicals_formed": "NCc1cc2[c]ccc(O)c2[nH]1 + [H] (hydrogen atom)", "bond_dissociation_enthalpy_kcal_per_mol": 113.8}
{"bond": "C-H", "radicals_formed": "NCc1cc2c[c]cc(O)c2[nH]1 + [H] (hydrogen atom)", "bond_dissociation_enthalpy_kcal_per_mol": 112.9}
{"bond": "C-H", "radicals_formed": "NCc1cc2cc[c]c(O)c2[nH]1 + [H] (hydrogen atom)", "bond_dissociation_enthalpy_kcal_per_mol": 113.7}
{"bond": "O-H", "radicals_formed": "NCc1cc2cccc([O])c2[nH]1 + [H] (hydrogen atom)", "bond_dissociation_enthalpy_kcal_per_mol": 79.9}
{"bond": "N-H", "radicals_formed": "NCC1=Cc2cccc(O)c2[N]1 + [H] (hydrogen atom)", "bond_dissociation_enthalpy_kcal_per_mol": 88.4}